Isomers, computed (isolated molecules, 298.15 K, ±0.2 kcal/mol)

C5H10N3P:

{"isomer": "Cc1ncn(P(C)C)n1", "delta_h_relative_to_the_lowest_isomer_listed_kcal_per_mol": 0.0}
{"isomer": "CP(C)c1nc[nH]c1N", "delta_h_relative_to_the_lowest_isomer_listed_kcal_per_mol": 3.5}
{"isomer": "Cc1nnc(P(C)C)[nH]1", "delta_h_relative_to_the_lowest_isomer_listed_kcal_per_mol": 10.6}
{"isomer": "C[P@@](CN)c1c[nH]cn1", "delta_h_relative_to_the_lowest_isomer_listed_kcal_per_mol": 10.9}
{"isomer": "CP(C)c1cc(N)[nH]n1", "delta_h_relative_to_the_lowest_isomer_listed_kcal_per_mol": 17.3}
{"isomer": "CP(C)c1[nH]ncc1N", "delta_h_relative_to_the_lowest_isomer_listed_kcal_per_mol": 18.5}

C8H12O4:

{"isomer": "COC(=O)[C@@H]1CC[C@H](C(=O)O)C1", "delta_h_relative_to_the_lowest_isomer_listed_kcal_per_mol": 0.0}
{"isomer": "COC(=O)[C@@H]1CC[C@@H](C(=O)O)C1", "delta_h_relative_to_the_lowest_isomer_listed_kcal_per_mol": 0.5}

C9H8FNO2:

{"isomer": "C/C(=C\\[N+](=O)[O-])c1ccc(F)cc1", "delta_h_relative_to_the_lowest_isomer_listed_kcal_per_mol": 0.0}
{"isomer": "C/C(=C/[N+](=O)[O-])c1ccc(F)cc1", "delta_h_relative_to_the_lowest_isomer_listed_kcal_per_mol": 1.8}